Conformers of CC(=O)O/C(CCN)=N\O, calculated (gas phase, atoms numbered as in the SMILES, hydrogens last, from a machine-learned potential, ±0.4 kJ/mol)

conformer	shape	ΔE (kJ/mol)
1	C1-C2-O4-C5 -169°; C2-O4-C5-C6 -110°; O4-C5-C6-C7 69°; C5-C6-C7-N8 62°; C6-C7-N8-H18 -64°	0.0
2	C1-C2-O4-C5 169°; C2-O4-C5-C6 110°; O4-C5-C6-C7 -67°; C5-C6-C7-N8 -66°; C6-C7-N8-H18 71°	1.3
3	C1-C2-O4-C5 -170°; C2-O4-C5-C6 -114°; O4-C5-C6-C7 90°; C5-C6-C7-N8 -63°; C6-C7-N8-H18 -163°; hydrogen bond N8-H···O3 2.19 Å	6.8
4	C1-C2-O4-C5 -171°; C2-O4-C5-C6 -102°; O4-C5-C6-C7 -61°; C5-C6-C7-N8 178°; C6-C7-N8-H18 59°	10.7
5	C1-C2-O4-C5 171°; C2-O4-C5-C6 101°; O4-C5-C6-C7 55°; C5-C6-C7-N8 58°; C6-C7-N8-H18 -180°	10.8